## Electron affinities of radicals (calculated, isolated molecules, 298.15 K, ±2 kJ/mol)

radical: anion | electron affinity (kJ/mol)
- O=C1OCC(c2ccccc2)[C]1CO: O=C1OCC(c2ccccc2)[C-]1CO | 213.2
- [O]CC1C(=O)OCC1c1ccccc1: O=C1OCC(c2ccccc2)C1C[O-] | 254.2